Computed vibrations (gas phase, harmonic):

CCCC(=O)/C=C\CC(C)C, C10H18O

Vibrational wavenumbers, cm⁻¹: 27, 43, 50, 64, 129, 159, 172, 224, 234, 250, 300, 303, 336, 354, 394, 421, 452, 505, 593, 679, 736, 792, 848, 872, 888, 908, 918, 931, 969, 980, 1016, 1021, 1069, 1074, 1101, 1151, 1154, 1159, 1201, 1245, 1250, 1288, 1305, 1315, 1367, 1375, 1378, 1395, 1406, 1416, 1420, 1451, 1456, 1485, 1489, 1495, 1501, 1506, 1510, 1517, 1518, 1667, 1743, 3018, 3023, 3025, 3028, 3037, 3048, 3053, 3059, 3092, 3094, 3101, 3108, 3109, 3112, 3114, 3130, 3144, 3168
Zero-point energy: 163.6 kcal/mol
Entropy at 298.15 K (vibrations below 60 cm^-1 counted as 60): 480.9 J/(mol K)
Rotational constants (GHz): 2.206, 0.477, 0.430

C[C@H]([C@@H]1CSc2snnc2C1)n1cnnn1, C8H10N6S2

Vibrational wavenumbers, cm⁻¹: 32, 40, 56, 88, 121, 167, 198, 222, 261, 280, 298, 301, 374, 395, 436, 462, 514, 536, 574, 594, 639, 676, 687, 698, 736, 755, 820, 864, 874, 893, 924, 973, 987, 1021, 1041, 1054, 1082, 1097, 1108, 1122, 1145, 1171, 1188, 1218, 1254, 1268, 1283, 1294, 1304, 1321, 1338, 1365, 1398, 1404, 1422, 1467, 1477, 1491, 1505, 1510, 1514, 1519, 3047, 3055, 3058, 3071, 3083, 3116, 3125, 3137, 3148, 3289
Zero-point energy: 121.5 kcal/mol
Entropy at 298.15 K (vibrations below 60 cm^-1 counted as 60): 492.6 J/(mol K)
Rotational constants (GHz): 0.985, 0.282, 0.254

N[C@H](Cc1ccncc1)C(=O)O, C8H10N2O2

Vibrational wavenumbers, cm⁻¹: 42, 54, 95, 106, 209, 248, 306, 343, 385, 391, 440, 494, 536, 566, 622, 678, 747, 773, 786, 829, 848, 877, 893, 901, 932, 986, 1008, 1011, 1038, 1094, 1100, 1117, 1175, 1220, 1234, 1241, 1249, 1276, 1304, 1368, 1376, 1408, 1433, 1447, 1487, 1532, 1607, 1647, 1663, 1835, 3056, 3066, 3120, 3167, 3178, 3184, 3205, 3498, 3534, 3604
Zero-point energy: 112.3 kcal/mol
Entropy at 298.15 K (vibrations below 60 cm^-1 counted as 60): 426.6 J/(mol K)
Rotational constants (GHz): 1.704, 0.641, 0.571